Bond lengths and angles (computed, gas phase, atoms numbered as in the SMILES, hydrogens last):

O=C(OCCF)OCc1ccc(F)cc1:

bond,length (Å)
O1=C2,1.205
C2-O3,1.332
O3-C4,1.432
C4-C5,1.503
C5-F6,1.384
C2-O7,1.329
O7-C8,1.446
C8-C9,1.499
C9:C10,1.395
C10:C11,1.388
C11:C12,1.384
C12-F13,1.342
C12:C14,1.382
C14:C15,1.390
C15:C9,1.393

angle,value (degrees)
O1-C2-O3,125.7
O1-C2-O7,126.2
O3-C2-O7,108.0
C2-O3-C4,114.5
O3-C4-C5,111.9
C4-C5-F6,110.0
C2-O7-C8,114.6
O7-C8-C9,111.5
C8-C9-C10,120.0
C8-C9-C15,120.8
C10-C9-C15,119.2
C9-C10-C11,120.9
C10-C11-C12,118.3
C11-C12-F13,118.7

CC(C)[C@H]1C[C@H](C)OC1=O:

bond,length (Å)
C1-C2,1.524
C2-C3,1.523
C2-C4,1.529
C4-C5,1.525
C5-C6,1.530
C6-C7,1.513
C6-O8,1.445
O8-C9,1.354
C9=O10,1.197
C9-C4,1.519

angle,value (degrees)
C1-C2-C3,110.9
C1-C2-C4,112.9
C3-C2-C4,110.3
C2-C4-C5,117.9
C2-C4-C9,112.7
C5-C4-C9,102.6
C4-C5-C6,102.7
C5-C6-C7,113.9
C5-C6-O8,104.8
C7-C6-O8,109.3
C6-O8-C9,110.7
O8-C9-O10,122.4
O8-C9-C4,109.9
O10-C9-C4,127.7

CC(C)[C@H]1C[C@@H](C)OC1=O:

bond,length (Å)
C1-C2,1.523
C2-C3,1.524
C2-C4,1.527
C4-C5,1.524
C5-C6,1.524
C6-C7,1.506
C6-O8,1.446
O8-C9,1.355
C9=O10,1.197
C9-C4,1.520

angle,value (degrees)
C1-C2-C3,110.9
C1-C2-C4,110.4
C3-C2-C4,112.8
C2-C4-C5,118.4
C2-C4-C9,112.9
C5-C4-C9,102.2
C4-C5-C6,102.3
C5-C6-C7,115.4
C5-C6-O8,104.6
C7-C6-O8,108.7
C6-O8-C9,110.4
O8-C9-O10,122.4
O8-C9-C4,109.7
O10-C9-C4,127.8

CS(=O)(=O)c1cc(C2CC2)[nH]n1:

bond,length (Å)
C1-S2,1.763
S2=O3,1.433
S2=O4,1.430
S2-C5,1.756
C5:C6,1.406
C6:C7,1.379
C7-C8,1.472
C8-C9,1.513
C9-C10,1.498
C7:N11,1.359
N11:N12,1.339
N12:C5,1.328
C10-C8,1.501

angle,value (degrees)
C1-S2-O3,108.9
C1-S2-O4,108.0
C1-S2-C5,102.8
O3-S2-O4,120.4
O3-S2-C5,105.9
O4-S2-C5,109.5
S2-C5-C6,126.5
S2-C5-N12,120.7
C6-C5-N12,112.8
C5-C6-C7,104.2
C6-C7-C8,132.4
C6-C7-N11,105.6
C8-C7-N11,122.0
C7-C8-C9,119.3

O=C(C[SiH3])OC(=O)Cc1ccc([N+](=O)[O-])cc1:

bond,length (Å)
O1=C2,1.200
C2-C3,1.487
C3-Si4,1.892
C2-O5,1.372
O5-C6,1.395
C6=O7,1.191
C6-C8,1.511
C8-C9,1.507
C9:C10,1.397
C10:C11,1.386
C11:C12,1.387
C12-N13,1.469
N13=O14,1.222
N13-O15,1.222
C12:C16,1.384
C16:C17,1.390
C17:C9,1.393

angle,value (degrees)
O1-C2-C3,126.4
O1-C2-O5,123.4
C3-C2-O5,110.2
C2-C3-Si4,112.2
C2-O5-C6,121.6
O5-C6-O7,117.7
O5-C6-C8,117.3
O7-C6-C8,124.8
C6-C8-C9,112.8
C8-C9-C10,119.8
C8-C9-C17,120.9
C10-C9-C17,119.3
C9-C10-C11,120.8
C10-C11-C12,118.3